Computed reaction enthalpies from bond strengths (gas phase, 298.15 K, bond dissociation enthalpies in kJ/mol, from a machine-learned potential, ±1.7 kJ/mol)

N=C=NCS + [H][H] → CN=C=N + S; broken C-S in N=C=NCS 280, H-H in [H][H] 435; formed C-H in CN=C=N 390, S-H in S 380; ΔH 715 - 770 = -55 kJ/mol